Calculated deprotonation enthalpies (isolated molecules, 298.15 K, ±1.9 kJ/mol)

COC(=O)C(N)(O)CN

{"ion_formed": "COC(=O)C(N)([O-])CN", "atom": "O", "deprotonation_enthalpy_kj_per_mol": 1504.4}
{"ion_formed": "COC(=O)C([NH-])(O)CN", "atom": "N", "deprotonation_enthalpy_kj_per_mol": 1557.9}

COC(=O)CC(N)(O)S

{"ion_formed": "COC(=O)CC(N)(O)[S-]", "atom": "S", "deprotonation_enthalpy_kj_per_mol": 1428.1}
{"ion_formed": "COC(=O)[CH-]C(N)(O)S", "atom": "C", "deprotonation_enthalpy_kj_per_mol": 1479.9}

COC(N)(O)CCC#N

{"ion_formed": "COC(N)([O-])CCC#N", "atom": "O", "deprotonation_enthalpy_kj_per_mol": 1455.1}
{"ion_formed": "COC(N)(O)C[CH-]C#N", "atom": "C", "deprotonation_enthalpy_kj_per_mol": 1520.2}
{"ion_formed": "COC([NH-])(O)CCC#N", "atom": "N", "deprotonation_enthalpy_kj_per_mol": 1531.4}

COCC(C)(N)O

{"ion_formed": "COCC(C)(N)[O-]", "atom": "O", "deprotonation_enthalpy_kj_per_mol": 1547.5}
{"ion_formed": "COCC(C)([NH-])O", "atom": "N", "deprotonation_enthalpy_kj_per_mol": 1598.9}

COCCC(N)(O)CO

{"ion_formed": "COCCC(N)([O-])CO", "atom": "O", "deprotonation_enthalpy_kj_per_mol": 1503.0}
{"ion_formed": "COCCC(N)(O)C[O-]", "atom": "O", "deprotonation_enthalpy_kj_per_mol": 1514.9}
{"ion_formed": "COCCC([NH-])(O)CO", "atom": "N", "deprotonation_enthalpy_kj_per_mol": 1576.9}

COCCC(N)O

{"ion_formed": "COCCC(N)[O-]", "atom": "O", "deprotonation_enthalpy_kj_per_mol": 1554.0}
{"ion_formed": "COCCC([NH-])O", "atom": "N", "deprotonation_enthalpy_kj_per_mol": 1603.1}

CP(C)C(C)(N)O

{"ion_formed": "CP(C)C(C)(N)[O-]", "atom": "O", "deprotonation_enthalpy_kj_per_mol": 1510.5}
{"ion_formed": "CP(C)C(C)([NH-])O", "atom": "N", "deprotonation_enthalpy_kj_per_mol": 1570.5}

CS(=O)C(C)(N)O

{"ion_formed": "[CH2-]S(=O)C(C)(N)O", "atom": "C", "deprotonation_enthalpy_kj_per_mol": 1534.0}

CS(=O)CC(N)O

{"ion_formed": "CS(=O)CC(N)[O-]", "atom": "O", "deprotonation_enthalpy_kj_per_mol": 1493.2}
{"ion_formed": "[CH2-]S(=O)CC(N)O", "atom": "C", "deprotonation_enthalpy_kj_per_mol": 1526.2}
{"ion_formed": "CS(=O)[CH-]C(N)O", "atom": "C", "deprotonation_enthalpy_kj_per_mol": 1547.5}
{"ion_formed": "CS(=O)CC([NH-])O", "atom": "N", "deprotonation_enthalpy_kj_per_mol": 1561.9}

CSC(N)(O)CCN

{"ion_formed": "CSC(N)(O)CC[NH-]", "atom": "N", "deprotonation_enthalpy_kj_per_mol": 1601.1}